**Calculated vibrations (gas phase, harmonic)**

**C=CC/C=C/C=C/C=C\C#N, C10H11N**

Harmonic vibrations (cm^-1): 28, 50, 76, 91, 100, 147, 214, 230, 273, 307, 346, 404, 425, 477, 526, 560, 664, 716, 754, 824, 890, 909, 934, 940, 950, 956, 987, 1020, 1027, 1068, 1125, 1138, 1186, 1216, 1240, 1277, 1304, 1323, 1326, 1331, 1358, 1432, 1456, 1480, 1613, 1666, 1686, 1697, 2267, 3030, 3078, 3140, 3142, 3142, 3151, 3156, 3161, 3174, 3216, 3237
Zero-point energy: 112.4 kcal/mol
Entropy at 298.15 K (vibrations below 60 cm^-1 counted as 60): 456.7 J/(mol K)
Rotational constants (GHz): 4.077, 0.283, 0.271

**CSCC(=N)c1ccc(N)cc1, C9H12N2S**

Harmonic vibrations (cm^-1): 39, 48, 88, 100, 149, 166, 212, 257, 287, 302, 350, 382, 415, 457, 502, 541, 583, 628, 654, 710, 715, 741, 782, 828, 841, 851, 896, 928, 962, 976, 984, 1012, 1023, 1034, 1092, 1152, 1185, 1207, 1221, 1259, 1318, 1322, 1360, 1363, 1396, 1459, 1468, 1472, 1489, 1560, 1620, 1653, 1658, 1674, 3049, 3071, 3134, 3141, 3153, 3170, 3175, 3186, 3205, 3443, 3577, 3682
Zero-point energy: 123.4 kcal/mol
Entropy at 298.15 K (vibrations below 60 cm^-1 counted as 60): 460.2 J/(mol K)
Rotational constants (GHz): 1.921, 0.413, 0.361

**C=C[C@H](O/C=C\Cc1ccccc1)[N+](=O)[O-], C12H13NO3**

Harmonic vibrations (cm^-1): 16, 23, 32, 47, 55, 76, 108, 137, 194, 234, 272, 310, 339, 377, 400, 411, 461, 490, 512, 579, 610, 628, 677, 713, 729, 763, 765, 798, 845, 864, 895, 926, 931, 946, 968, 971, 991, 996, 1008, 1010, 1019, 1050, 1090, 1114, 1172, 1192, 1198, 1201, 1220, 1230, 1270, 1297, 1309, 1329, 1335, 1357, 1365, 1390, 1428, 1473, 1484, 1489, 1534, 1625, 1633, 1654, 1700, 1725, 3041, 3086, 3105, 3156, 3161, 3168, 3179, 3187, 3190, 3192, 3196, 3206, 3252
Zero-point energy: 144.5 kcal/mol
Entropy at 298.15 K (vibrations below 60 cm^-1 counted as 60): 525.9 J/(mol K)
Rotational constants (GHz): 1.262, 0.246, 0.220

**NC[C@H](O)/C=C\C(=O)c1ccccc1, C11H13NO2**

Harmonic vibrations (cm^-1): 24, 44, 60, 119, 130, 144, 169, 250, 262, 302, 311, 370, 410, 423, 440, 481, 520, 566, 579, 624, 688, 705, 710, 758, 818, 841, 858, 865, 945, 952, 987, 998, 1013, 1015, 1015, 1024, 1053, 1062, 1086, 1104, 1130, 1175, 1177, 1198, 1239, 1265, 1304, 1327, 1331, 1350, 1354, 1392, 1420, 1467, 1484, 1501, 1530, 1628, 1648, 1657, 1669, 1714, 3028, 3047, 3102, 3161, 3183, 3190, 3195, 3202, 3209, 3213, 3514, 3604, 3726
Zero-point energy: 140.2 kcal/mol
Entropy at 298.15 K (vibrations below 60 cm^-1 counted as 60): 478.2 J/(mol K)
Rotational constants (GHz): 2.002, 0.289, 0.262

**C(=C/N1CC[C@H]2[C@H](CC[C@@H]3CCCC[C@@H]32)C1)/c1ccccc1, C21H29N**

Harmonic vibrations (cm^-1): 24, 31, 42, 80, 85, 119, 139, 174, 178, 206, 232, 248, 277, 287, 310, 321, 348, 368, 378, 416, 425, 450, 461, 479, 514, 528, 554, 562, 604, 627, 637, 700, 710, 721, 730, 755, 768, 775, 812, 829, 856, 861, 867, 874, 875, 915, 922, 936, 948, 956, 977, 988, 993, 999, 1002, 1016, 1021, 1036, 1039, 1048, 1054, 1066, 1082, 1092, 1096, 1109, 1115, 1145, 1152, 1158, 1164, 1170, 1192, 1196, 1215, 1219, 1235, 1239, 1259, 1268, 1278, 1283, 1300, 1315, 1318, 1328, 1334, 1338, 1347, 1352, 1354, 1369, 1372, 1377, 1380, 1388, 1390, 1400, 1405, 1410, 1414, 1422, 1440, 1459, 1479, 1484, 1486, 1489, 1492, 1495, 1500, 1503, 1509, 1512, 1531, 1618, 1648, 1685, 2942, 2957, 2977, 2984, 3007, 3015, 3017, 3021, 3023, 3027, 3028, 3033, 3039, 3061, 3063, 3065, 3068, 3073, 3076, 3082, 3090, 3118, 3137, 3165, 3173, 3176, 3187, 3194, 3205
Zero-point energy: 289.4 kcal/mol
Entropy at 298.15 K (vibrations below 60 cm^-1 counted as 60): 576.9 J/(mol K)
Rotational constants (GHz): 0.729, 0.121, 0.115

**C(=C/N1CC[C@H]2[C@@H](CC[C@@H]3CCCC[C@H]32)C1)/c1ccccc1, C21H29N**

Harmonic vibrations (cm^-1): 24, 29, 47, 76, 88, 118, 141, 173, 182, 200, 212, 226, 259, 273, 296, 325, 361, 383, 389, 413, 419, 426, 445, 459, 488, 509, 530, 553, 568, 583, 627, 692, 710, 727, 742, 756, 775, 782, 804, 831, 845, 864, 871, 890, 892, 907, 933, 940, 947, 958, 966, 985, 993, 999, 1008, 1016, 1018, 1049, 1057, 1070, 1076, 1089, 1099, 1112, 1119, 1128, 1138, 1144, 1149, 1165, 1171, 1171, 1199, 1202, 1213, 1222, 1223, 1232, 1260, 1266, 1279, 1283, 1293, 1312, 1320, 1327, 1330, 1334, 1336, 1348, 1358, 1362, 1363, 1367, 1374, 1378, 1386, 1391, 1397, 1405, 1410, 1412, 1424, 1457, 1482, 1484, 1489, 1491, 1494, 1498, 1506, 1507, 1511, 1516, 1531, 1620, 1648, 1683, 2932, 2933, 2972, 2982, 2998, 3013, 3017, 3021, 3024, 3028, 3034, 3036, 3040, 3060, 3063, 3068, 3078, 3085, 3086, 3090, 3093, 3119, 3125, 3170, 3173, 3177, 3189, 3196, 3205
Zero-point energy: 289.3 kcal/mol
Entropy at 298.15 K (vibrations below 60 cm^-1 counted as 60): 580.7 J/(mol K)
Rotational constants (GHz): 0.522, 0.150, 0.134